## Calculated deprotonation enthalpies (gas phase, 298.15 K, from a machine-learned potential, ±0.02 eV)

### NCCC(CO)OC(F)(F)F

ion formed	atom	deprotonation enthalpy (eV)
NCCC(C[O-])OC(F)(F)F	O	15.746

### O=C(O)C1CCCC1[N+](=O)[O-]

ion formed	atom	deprotonation enthalpy (eV)
O=C(O)C1CCC[C-]1[N+](=O)[O-]	C	14.338
O=C([O-])C1CCCC1[N+](=O)[O-]	O	14.386
O=C(O)[C-]1CCCC1[N+](=O)[O-]	C	15.191